Bonds broken and formed (calculated, gas phase, 298.15 K, bond dissociation enthalpies in kJ/mol, ±2 kJ/mol)

C#CCS(=O)(=O)NCS(C)(=O)=O + CCl → CS(=O)(=O)CNS(C)(=O)=O + C#CCCl
Broken: S-C in C#CCS(=O)(=O)NCS(C)(=O)=O 264.5, C-Cl in CCl 349.7
Formed: S-C in CS(=O)(=O)CNS(C)(=O)=O 321.6, C-Cl in C#CCCl 291.3
ΔH = 614.2 - 612.9 = 1.3 kJ/mol